Calculated geometry (gas phase, Å, at the energy minimum)

CC(C)(C)[C@@H]1C(=O)OC[C@H]1c1ccncc1, C13H17NO2:

33
CC(C)(C)[C@@H]1C(=O)OC[C@H]1c1ccncc1
C -0.526 -2.874 0.857
C -0.827 -1.575 0.108
C -2.316 -1.515 -0.229
C -0.017 -1.567 -1.188
C -0.401 -0.375 0.983
C -1.287 -0.149 2.207
O -1.815 -0.962 2.907
O -1.425 1.181 2.441
C -0.615 1.926 1.528
C -0.392 1.010 0.323
C 0.836 1.404 -0.450
C 0.727 1.989 -1.707
C 1.878 2.377 -2.384
N 3.111 2.224 -1.899
C 3.210 1.669 -0.688
C 2.121 1.251 0.066
H -1.064 -2.921 1.800
H 0.543 -2.960 1.062
H -0.817 -3.727 0.243
H -2.576 -0.598 -0.761
H -2.929 -1.582 0.669
H -2.574 -2.351 -0.878
H 1.056 -1.542 -0.988
H -0.260 -0.712 -1.819
H -0.234 -2.472 -1.756
H 0.599 -0.587 1.378
H -1.141 2.844 1.282
H 0.330 2.172 2.015
H -1.260 1.090 -0.334
H -0.243 2.137 -2.163
H 1.805 2.830 -3.365
H 4.214 1.551 -0.301
H 2.289 0.812 1.041

Rotational constants (GHz): 0.928, 0.370, 0.315

CC(C)(C)[C@@H]1CCOC1=O, C8H14O2:

24
CC(C)(C)[C@@H]1CCOC1=O
C -1.456 -1.153 -0.806
C -0.658 -0.576 0.363
C 0.338 -1.621 0.863
C -1.629 -0.221 1.490
C 0.058 0.697 -0.121
C 0.901 0.585 -1.389
C 1.862 1.752 -1.230
O 2.076 1.874 0.185
C 1.051 1.302 0.866
O 1.009 1.320 2.062
H -2.156 -0.416 -1.205
H -0.805 -1.480 -1.617
H -2.033 -2.016 -0.472
H 0.904 -1.249 1.715
H 1.038 -1.921 0.082
H -0.200 -2.515 1.179
H -2.165 -1.116 1.810
H -1.103 0.196 2.345
H -2.367 0.507 1.148
H -0.703 1.471 -0.277
H 0.319 0.652 -2.304
H 1.453 -0.355 -1.397
H 2.832 1.598 -1.694
H 1.433 2.685 -1.596

Rotational constants (GHz): 2.062, 1.130, 0.885

CC(C)(C)[C@@H]1COC(=O)[C@@H]1[C@@H]1CO1, C10H16O3:

29
CC(C)(C)[C@@H]1COC(=O)[C@@H]1[C@@H]1CO1
C 1.044 2.142 1.304
C 0.886 0.718 0.762
C 2.249 0.248 0.256
C 0.420 -0.172 1.917
C -0.096 0.780 -0.422
C -1.546 1.118 -0.081
O -2.280 0.842 -1.287
C -1.616 -0.060 -2.036
O -2.050 -0.485 -3.069
C -0.290 -0.420 -1.371
C -0.377 -1.785 -0.735
C -1.333 -2.810 -1.150
O -1.536 -2.054 0.056
H 1.401 2.821 0.528
H 0.101 2.530 1.690
H 1.765 2.155 2.122
H 2.986 0.300 1.058
H 2.222 -0.780 -0.103
H 2.599 0.882 -0.562
H 0.242 -1.203 1.622
H 1.184 -0.171 2.696
H -0.500 0.205 2.363
H 0.262 1.591 -1.066
H -1.708 2.164 0.160
H -1.944 0.484 0.710
H 0.478 -0.459 -2.143
H 0.547 -2.136 -0.288
H -1.079 -3.849 -0.986
H -2.032 -2.598 -1.947

Rotational constants (GHz): 1.260, 0.655, 0.546

CC(C)(C)[C@@H]1COC(=O)[C@H]1[C@@H]1CO1, C10H16O3:

29
CC(C)(C)[C@@H]1COC(=O)[C@H]1[C@@H]1CO1
C 2.376 -1.234 0.306
C 0.880 -1.012 0.075
C 0.088 -1.709 1.181
C 0.500 -1.630 -1.270
C 0.614 0.504 0.038
C 1.235 1.294 1.190
O 0.521 2.540 1.242
C -0.679 2.413 0.635
O -1.464 3.312 0.562
C -0.834 0.993 0.104
C -1.632 0.970 -1.163
C -3.084 1.083 -1.127
O -2.453 -0.181 -1.378
H 2.692 -0.893 1.293
H 2.612 -2.296 0.232
H 2.969 -0.706 -0.443
H 0.396 -2.753 1.245
H -0.981 -1.694 0.972
H 0.257 -1.256 2.159
H 1.075 -1.177 -2.080
H -0.560 -1.507 -1.486
H 0.720 -2.699 -1.262
H 1.049 0.892 -0.891
H 2.284 1.528 1.041
H 1.112 0.787 2.148
H -1.392 0.441 0.867
H -1.114 1.314 -2.053
H -3.576 1.166 -0.167
H -3.607 1.508 -1.972

Rotational constants (GHz): 1.043, 0.724, 0.483